Heats of reaction (calculated, isolated molecules, 298.15 K, machine-learned potential, ±0.03 eV):

reaction	heat of reaction (eV)	ΔG (eV)
OCSSCO + ClCl ⇌ OCSSC(O)Cl + Cl	-1.305	-1.280
OCSSCO + [H][H] ⇌ 2 OCS	-0.106	-0.295
c1c(C2CC2)n[nH]c1C1CC1 + O[N+](=O)[O-] ⇌ O=[N+]([O-])c1c(C2CC2)n[nH]c1C1CC1 + O	-1.281	-1.209
c1c(C2CC2)n[nH]c1C1CC1 + ClCl ⇌ ClC1(c2cc(C3CC3)n[nH]2)CC1 + Cl	-1.248	-1.206
CS(=O)(=O)CCCS + C ⇌ CCS + CCS(C)(=O)=O	0.154	0.021
CS(=O)(=O)CCCS + ClCl ⇌ CS(=O)(=O)C(Cl)CCS + Cl	-1.098	-1.083